Vibrations of O=[N+]([O-])C=C=CC[SiH3], C4H7NO2Si, calculated (isolated molecules, harmonic)

Vibrational wavenumbers, cm⁻¹: 32, 51, 90, 132, 147, 214, 297, 390, 481, 514, 573, 624, 658, 749, 758, 819, 855, 892, 938, 945, 963, 966, 996, 1138, 1169, 1190, 1282, 1379, 1428, 1460, 1602, 2024, 2255, 2260, 2278, 3051, 3111, 3149, 3245
Zero-point energy: 64.5 kcal/mol
Entropy at 298.15 K (vibrations below 60 cm^-1 counted as 60): 406.2 J/(mol K)
Rotational constants (GHz): 3.890, 0.731, 0.644